A relaxed molecule: calculated positions (Å); atoms in the order of the SMILES, hydrogens last

NC(=O)/C=N\OC(=O)CBr:

Double bonds: C2=O3, C4=N5, C7=O8

C4=N5 Z: C2 and O6 on the same side

atom x y z
N1 1.321 -1.154 1.827
C2 0.215 -1.869 1.546
O3 -0.033 -2.959 2.029
C4 -0.801 -1.307 0.585
N5 -0.850 -0.248 -0.126
O6 0.282 0.570 0.053
C7 0.318 1.663 -0.779
O8 1.205 2.445 -0.613
C9 -0.737 1.783 -1.841
Br10 -0.332 0.539 -3.270
H11 1.502 -0.269 1.393
H12 1.981 -1.564 2.463
H13 -1.666 -1.947 0.469
H14 -1.727 1.539 -1.481
H15 -0.678 2.780 -2.258